Isomers of C8H9N5O2, calculated (isolated molecules, 298.15 K, ±0.7 kcal/mol)

isomer                            relative enthalpy (kcal/mol)
CCc1n[nH]c(NC(=O)c2cocn2)n1       0.0
Cc1nc(O)nn1CC(=O)c1cnc[nH]1       4.8
C[C@@H](Cc1ocnc1C=O)c1nnn[nH]1    40.4
COc1cccnc1[C@@H](O)n1ncnn1        47.6
O[C@@H](ONc1c[nH]cn1)c1ncccn1     49.1
CO[C@@H](Oc1cccnc1)n1cnnn1        60.5
O/N=C\O[C@@H](c1cc[nH]c1)n1cncn1  63.9
CC(C)n1nnc2cc([N+](=O)[O-])ncc21  89.0